Vibrations of C#C[C@@H]1C[C@@H](C(=O)O)C[C@@H]1/C(F)=N/C[C@@]1(O)CCCC[C@@H]1Cl, C16H21ClFNO3, calculated (isolated molecules, harmonic)

Frequencies (harmonic, cm-1): 16, 21, 31, 38, 47, 52, 88, 99, 120, 131, 155, 175, 193, 219, 238, 259, 288, 299, 315, 324, 345, 360, 371, 388, 406, 426, 450, 482, 500, 529, 544, 561, 604, 611, 630, 646, 653, 657, 717, 728, 741, 767, 778, 816, 828, 838, 875, 877, 900, 923, 940, 967, 977, 1001, 1013, 1017, 1029, 1046, 1071, 1081, 1097, 1104, 1115, 1127, 1134, 1166, 1169, 1176, 1185, 1193, 1206, 1244, 1262, 1268, 1270, 1289, 1295, 1297, 1303, 1313, 1322, 1328, 1346, 1369, 1371, 1373, 1382, 1395, 1397, 1416, 1420, 1422, 1478, 1484, 1490, 1490, 1495, 1505, 1506, 1784, 1810, 2176, 3017, 3041, 3046, 3046, 3054, 3056, 3059, 3080, 3083, 3087, 3097, 3098, 3100, 3104, 3110, 3114, 3140, 3142, 3460, 3769, 3777
Zero-point energy: 931.0 kJ/mol
Entropy at 298.15 K (vibrations below 60 cm^-1 counted as 60): 640.2 J/(mol K)
Rotational constants (GHz): 0.337, 0.189, 0.162